## Bond dissociation enthalpy by substituent, computed (isolated molecules, 298.15 K, from a machine-learned potential, ±2 kJ/mol)

{"substituent": "isopropyl", "molecule": "CC(C)CCCCCS(C)(=O)=O", "product": "CC(C)CC[CH]CCS(C)(=O)=O + [H]", "bond_dissociation_enthalpy_kj_per_mol": 415}
{"substituent": "mercapto", "molecule": "CS(=O)(=O)CCCCCS", "product": "CS(=O)(=O)CC[CH]CCS + [H]", "bond_dissociation_enthalpy_kj_per_mol": 414}
{"substituent": "cyano", "molecule": "CS(=O)(=O)CCCCCC#N", "product": "CS(=O)(=O)CC[CH]CCC#N + [H]", "bond_dissociation_enthalpy_kj_per_mol": 416}
{"substituent": "methylthio", "molecule": "CSCCCCCS(C)(=O)=O", "product": "CSCC[CH]CCS(C)(=O)=O + [H]", "bond_dissociation_enthalpy_kj_per_mol": 413}
{"substituent": "cyclopropyl", "molecule": "CS(=O)(=O)CCCCCC1CC1", "product": "CS(=O)(=O)CC[CH]CCC1CC1 + [H]", "bond_dissociation_enthalpy_kj_per_mol": 413}

{"substituent": "isopropyl", "molecule": "CC(=O)OCOC(=O)C(O)C(C)C", "product": "CC(=O)OCOC(=O)[C](O)C(C)C + [H]", "bond_dissociation_enthalpy_kj_per_mol": 346}
{"substituent": "hydroxymethyl", "molecule": "CC(=O)OCOC(=O)C(O)CO", "product": "CC(=O)OCOC(=O)[C](O)CO + [H]", "bond_dissociation_enthalpy_kj_per_mol": 363}
{"substituent": "methylsulfonyl", "molecule": "CC(=O)OCOC(=O)C(O)S(C)(=O)=O", "product": "CC(=O)OCOC(=O)[C](O)S(C)(=O)=O + [H]", "bond_dissociation_enthalpy_kj_per_mol": 378}
{"substituent": "benzyl", "molecule": "CC(=O)OCOC(=O)C(O)Cc1ccccc1", "product": "CC(=O)OCOC(=O)[C](O)Cc1ccccc1 + [H]", "bond_dissociation_enthalpy_kj_per_mol": 345}
{"substituent": "methyl", "molecule": "CC(=O)OCOC(=O)C(C)O", "product": "C[C](O)C(=O)OCOC(C)=O + [H]", "bond_dissociation_enthalpy_kj_per_mol": 341}

{"substituent": "methyl", "molecule": "CCN(C)C(=O)CSC", "product": "[CH2]N(CC)C(=O)CSC + [H]", "bond_dissociation_enthalpy_kj_per_mol": 387}
{"substituent": "benzyl", "molecule": "CSCC(=O)N(C)CCc1ccccc1", "product": "[CH2]N(CCc1ccccc1)C(=O)CSC + [H]", "bond_dissociation_enthalpy_kj_per_mol": 389}
{"substituent": "methoxy", "molecule": "COCN(C)C(=O)CSC", "product": "[CH2]N(COC)C(=O)CSC + [H]", "bond_dissociation_enthalpy_kj_per_mol": 396}
{"substituent": "acetyl", "molecule": "CSCC(=O)N(C)CC(C)=O", "product": "[CH2]N(CC(C)=O)C(=O)CSC + [H]", "bond_dissociation_enthalpy_kj_per_mol": 395}
{"substituent": "mercapto", "molecule": "CSCC(=O)N(C)CS", "product": "[CH2]N(CS)C(=O)CSC + [H]", "bond_dissociation_enthalpy_kj_per_mol": 393}